Computed reaction energies (isolated molecules, 298.15 K, ±0.04 eV):

| reaction | ΔH (eV) | ΔG (eV) |
| --- | --- | --- |
| COc1ccc(C=Cc2cccc(OC)c2)cc1 + BrBr = COc1ccc(C(Br)C(Br)c2cccc(OC)c2)cc1 | -0.986 | -0.455 |